Calculated bonds broken and formed (gas phase, 298.15 K, bond dissociation enthalpies in kcal/mol, ±0.5 kcal/mol):

N#CC=CCCO + hydrogen fluoride (F) → OCCF + acrylonitrile (C=CC#N); broken C-C in N#CC=CCCO 105.4, F-H in hydrogen fluoride (F) 136.3; formed C-F in OCCF 113.8, C-H in acrylonitrile (C=CC#N) 113.4; ΔH 241.7 - 227.2 = 14.5 kcal/mol

N#CC=CCCc1ccccc1 + chloromethane (CCl) → CCCc1ccccc1 + N#CC=CCl; broken C-C in N#CC=CCCc1ccccc1 105.7, C-Cl in chloromethane (CCl) 83.6; formed C-C in CCCc1ccccc1 90.0, C-Cl in N#CC=CCl 95.8; ΔH 189.3 - 185.8 = 3.5 kcal/mol